Calculated tautomers (isolated molecules, 298.15 K, machine-learned potential, ±0.6 kcal/mol)

| tautomer A | tautomer B | ΔH (A to B) (kcal/mol) | ΔG (A to B) (kcal/mol) |
| --- | --- | --- | --- |
| COP(=O)(OC)C1=NC=CCC1=S | COP(=O)(OC)c1ncccc1S | -32.1 | -31.1 |